A distorted molecule, calculated forces (kcal/mol/Å, ±0.2) and positions (Å). Atoms in the order of the SMILES, hydrogens last

# N#CC[C@H](C#N)OC(F)(F)F

Energy above the relaxed shape: 58.9 kcal/mol

atom,Fx (kcal/mol/Å),Fy (kcal/mol/Å),Fz (kcal/mol/Å),x (Å),y (Å),z (Å)
N1,390.8,42.9,71.9,2.688,1.544,-0.690
C2,-460.9,-61.4,-105.3,1.657,1.444,-0.866
C3,24.7,70.1,62.7,0.139,1.090,-1.273
C4,-35.8,-38.9,41.5,-0.249,-0.147,-0.511
C5,44.1,-8.0,-12.7,-1.730,-0.445,-0.733
N6,-1.6,5.6,5.8,-2.756,-0.786,-1.146
O7,-24.3,75.3,-99.8,-0.217,0.131,1.047
C8,38.2,-169.8,7.1,0.113,-0.810,1.791
F9,30.6,62.2,-1.7,-0.719,-2.047,1.636
F10,-40.8,23.6,17.0,1.391,-1.342,1.452
F11,4.1,16.3,13.9,0.061,-0.557,3.046
H12,35.3,-24.4,-30.7,-0.551,1.888,-0.745
H13,12.9,-11.0,27.3,-0.087,1.126,-2.372
H14,-17.3,17.5,3.0,0.400,-1.043,-0.671